# Reaction enthalpies from bond strengths (calculated, isolated molecules, 298.15 K, bond dissociation enthalpies in kJ/mol, ±2 kJ/mol)

NCC1=CC(=O)OC1=O + ClCl → NCCl + O=C1C=C(Cl)C(=O)O1: ΔH -79.0 kJ/mol
  broken: C-C in NCC1=CC(=O)OC1=O 439.5, Cl-Cl in ClCl 242.0
  formed: C-Cl in NCCl 342.8, C-Cl in O=C1C=C(Cl)C(=O)O1 417.7

O=CC1=CC(=O)OC1=O + ClCl → O=C1C=C(Cl)C(=O)O1 + O=CCl: ΔH -105.7 kJ/mol
  broken: C-C in O=CC1=CC(=O)OC1=O 417.1, Cl-Cl in ClCl 242.0
  formed: C-Cl in O=C1C=C(Cl)C(=O)O1 417.7, C-Cl in O=CCl 347.1